# Conformers (computed, isolated molecules, atoms numbered as in the SMILES, hydrogens last, ±0.1 kcal/mol)

## N[C@@H]1CC[C@@H](C=O)CC1

{"conformer": "1", "shape": "H10-N1-C2-C3 -177°; C4-C5-C6-O7 0°; N1 on C2 equatorial; C6 on C5 equatorial", "energy_above_the_lowest_kcal_per_mol": 0.00}
{"conformer": "2", "shape": "H10-N1-C2-C3 60°; C4-C5-C6-O7 -116°; N1 on C2 equatorial; C6 on C5 equatorial", "energy_above_the_lowest_kcal_per_mol": 0.71}
{"conformer": "3", "shape": "H10-N1-C2-C3 -70°; C4-C5-C6-O7 117°", "energy_above_the_lowest_kcal_per_mol": 5.10}
{"conformer": "4", "shape": "H10-N1-C2-C3 -176°; C4-C5-C6-O7 4°", "energy_above_the_lowest_kcal_per_mol": 5.78}
{"conformer": "5", "shape": "H10-N1-C2-C3 61°; C4-C5-C6-O7 119°", "energy_above_the_lowest_kcal_per_mol": 6.05}

## N[C@@H]1CC[C@H](Cc2ccccc2)CC1

{"conformer": "1", "shape": "H15-N1-C2-C3 -69°; C4-C5-C6-C7 170°; C5-C6-C7-C8 -69°", "energy_above_the_lowest_kcal_per_mol": 0.00}
{"conformer": "2", "shape": "H15-N1-C2-C3 -171°; C4-C5-C6-C7 179°; C5-C6-C7-C8 -76°", "energy_above_the_lowest_kcal_per_mol": 0.07}
{"conformer": "3", "shape": "H15-N1-C2-C3 -59°; C4-C5-C6-C7 170°; C5-C6-C7-C8 -74°", "energy_above_the_lowest_kcal_per_mol": 0.35}
{"conformer": "4", "shape": "H15-N1-C2-C3 64°; C4-C5-C6-C7 179°; C5-C6-C7-C8 -74°", "energy_above_the_lowest_kcal_per_mol": 0.66}
{"conformer": "5", "shape": "H15-N1-C2-C3 -179°; C4-C5-C6-C7 -67°; C5-C6-C7-C8 -176°; N1 on C2 axial; C6 on C5 equatorial", "energy_above_the_lowest_kcal_per_mol": 0.80}

## N[C@@H]1CC[C@@H](Cc2ccccc2)CC1

{"conformer": "1", "shape": "H15-N1-C2-C3 -178°; C4-C5-C6-C7 -63°; C5-C6-C7-C8 -73°; N1 on C2 equatorial; C6 on C5 equatorial", "energy_above_the_lowest_kcal_per_mol": 0.00}
{"conformer": "2", "shape": "H15-N1-C2-C3 -56°; C4-C5-C6-C7 -63°; C5-C6-C7-C8 -74°; N1 on C2 equatorial; C6 on C5 equatorial", "energy_above_the_lowest_kcal_per_mol": 0.23}
{"conformer": "3", "shape": "H15-N1-C2-C3 -61°; C4-C5-C6-C7 62°; C5-C6-C7-C8 -90°; N1 on C2 equatorial; C6 on C5 equatorial", "energy_above_the_lowest_kcal_per_mol": 0.66}
{"conformer": "4", "shape": "H15-N1-C2-C3 179°; C4-C5-C6-C7 63°; C5-C6-C7-C8 -89°; N1 on C2 equatorial; C6 on C5 equatorial", "energy_above_the_lowest_kcal_per_mol": 0.94}

## N[C@@H]1CC[C@@H](S)CC1

{"conformer": "1", "shape": "H9-N1-C2-C3 -61°; C4-C5-S6-H17 63°; N1 on C2 equatorial; S6 on C5 equatorial", "energy_above_the_lowest_kcal_per_mol": 0.00}
{"conformer": "2", "shape": "H9-N1-C2-C3 -61°; C4-C5-S6-H17 180°; N1 on C2 equatorial; S6 on C5 equatorial", "energy_above_the_lowest_kcal_per_mol": 0.17}
{"conformer": "3", "shape": "H9-N1-C2-C3 179°; C4-C5-S6-H17 -59°; N1 on C2 equatorial; S6 on C5 equatorial", "energy_above_the_lowest_kcal_per_mol": 0.51}
{"conformer": "4", "shape": "H9-N1-C2-C3 -178°; C4-C5-S6-H17 -62°; N1 on C2 axial; S6 on C5 axial", "energy_above_the_lowest_kcal_per_mol": 1.41}
{"conformer": "5", "shape": "H9-N1-C2-C3 -178°; C4-C5-S6-H17 63°; N1 on C2 axial; S6 on C5 axial", "energy_above_the_lowest_kcal_per_mol": 1.61}

## NC[C@@H]1CC[C@H](C(F)(F)F)CC1

{"conformer": "1", "shape": "H13-N1-C2-C3 -176°; N1-C2-C3-C4 -176°; C5-C6-C7-F8 58°; C2 on C3 axial; C7 on C6 equatorial", "energy_above_the_lowest_kcal_per_mol": 0.00}
{"conformer": "2", "shape": "H13-N1-C2-C3 -70°; N1-C2-C3-C4 -62°; C5-C6-C7-F8 -64°; C2 on C3 equatorial; C7 on C6 axial", "energy_above_the_lowest_kcal_per_mol": 0.98}
{"conformer": "3", "shape": "H13-N1-C2-C3 57°; N1-C2-C3-C4 -176°; C5-C6-C7-F8 176°; C2 on C3 equatorial; C7 on C6 axial", "energy_above_the_lowest_kcal_per_mol": 1.15}
{"conformer": "4", "shape": "H13-N1-C2-C3 59°; N1-C2-C3-C4 63°; C5-C6-C7-F8 57°; C2 on C3 equatorial; C7 on C6 axial", "energy_above_the_lowest_kcal_per_mol": 1.52}
{"conformer": "5", "shape": "H13-N1-C2-C3 -169°; N1-C2-C3-C4 61°; C5-C6-C7-F8 58°; C2 on C3 equatorial; C7 on C6 axial", "energy_above_the_lowest_kcal_per_mol": 1.65}

## NC[C@@H]1CC[C@H](C=O)CC1

{"conformer": "1", "shape": "H11-N1-C2-C3 56°; N1-C2-C3-C4 -175°; C5-C6-C7-O8 -133°; C2 on C3 equatorial; C7 on C6 axial", "energy_above_the_lowest_kcal_per_mol": 0.00}
{"conformer": "2", "shape": "H11-N1-C2-C3 -170°; N1-C2-C3-C4 61°; C5-C6-C7-O8 -134°; C2 on C3 equatorial; C7 on C6 axial", "energy_above_the_lowest_kcal_per_mol": 0.26}
{"conformer": "3", "shape": "H11-N1-C2-C3 58°; N1-C2-C3-C4 63°; C5-C6-C7-O8 -132°; C2 on C3 equatorial; C7 on C6 axial", "energy_above_the_lowest_kcal_per_mol": 0.41}
{"conformer": "4", "shape": "H11-N1-C2-C3 -73°; N1-C2-C3-C4 -174°; C5-C6-C7-O8 -122°; C2 on C3 axial; C7 on C6 equatorial", "energy_above_the_lowest_kcal_per_mol": 1.34}
{"conformer": "5", "shape": "H11-N1-C2-C3 -173°; N1-C2-C3-C4 -174°; C5-C6-C7-O8 108°; C2 on C3 equatorial; C7 on C6 axial", "energy_above_the_lowest_kcal_per_mol": 2.28}